## Computed electron affinities of radicals (isolated molecules, 298.15 K, from a machine-learned potential, ±2 kJ/mol)

radical,anion,electron affinity (kJ/mol)
C#CCCc1cccc(OC([CH2])=O)c1,C#CCCc1cccc(OC([CH2-])=O)c1,217
[C]#CCCc1cccc(OC(C)=O)c1,[C-]#CCCc1cccc(OC(C)=O)c1,323